Heats of reaction (calculated, gas phase, 298.15 K, machine-learned potential, ±4 kJ/mol)

reaction: type, ΔH (kJ/mol), ΔG (kJ/mol), log10 K
Cn1ncc(NS(=O)(=O)c2ccncn2)c1[N+](=O)[O-] + O (water) ⇌ Cn1cc(NS(=O)(=O)c2ccncn2)cn1 + O[N+](=O)[O-] (nitric acid): reverse of the nitration of the aromatic ring with nitric acid, 109, 97, -17.1
OC(Cl)C1CCN(c2ccccc2)CC1 + Cl (hydrogen chloride) ⇌ OCC1CCN(c2ccccc2)CC1 + ClCl (chlorine): reverse of the chlorination of a saturated carbon, 151, 144, -25.3
COC1CCCC1OCCl + Cl (hydrogen chloride) ⇌ COC1CCCC1OC + ClCl (chlorine): reverse of the chlorination of a saturated carbon, 138, 136, -23.8
CS(=O)(=O)c1ccncc1Cc1ccc(Cl)cc1 + Cl (hydrogen chloride) ⇌ CS(=O)(=O)c1ccncc1Cc1ccccc1 + ClCl (chlorine): reverse of the chlorination of the aromatic ring, 122, 119, -20.8
CC(O)(O)c1nnc[nH]1 ⇌ CC(=O)c1nnc[nH]1 + O (water): reverse of the hydration of the carbonyl group, 7, -42, 7.3